Conformers of CS(=O)(=O)CS[C@H]1C[C@H]2CCCNCC[C@H]2O[C@H](NN)C1, computed (gas phase, atoms numbered as in the SMILES, hydrogens last, from a machine-learned potential, ±0.4 kJ/mol):

conformer: shape | ΔE (kJ/mol)
1: C1-S2-C5-S6 -63°; S2-C5-S6-C7 131°; C5-S6-C7-C8 165°; O17-C18-N19-N20 48°; C18-N19-N20-H45 89° | 0.0
2: C1-S2-C5-S6 59°; S2-C5-S6-C7 165°; C5-S6-C7-C8 59°; O17-C18-N19-N20 61°; C18-N19-N20-H45 -79° | 1.1
3: C1-S2-C5-S6 55°; S2-C5-S6-C7 89°; C5-S6-C7-C8 142°; O17-C18-N19-N20 163°; C18-N19-N20-H45 -31°; hydrogen bond N20-H···O4 2.19 Å | 1.3
4: C1-S2-C5-S6 55°; S2-C5-S6-C7 104°; C5-S6-C7-C8 -61°; O17-C18-N19-N20 63°; C18-N19-N20-H45 -80° | 6.2
5: C1-S2-C5-S6 56°; S2-C5-S6-C7 74°; C5-S6-C7-C8 68°; O17-C18-N19-N20 -62°; C18-N19-N20-H45 156°; hydrogen bond N20-H···O17 2.21 Å | 8.8